Distorted molecules: computed positions (Å) and forces (eV/Å, ±0.009); atoms in the order of the SMILES, hydrogens last

**CS[C@H]1C[C@H]1NC(C)=O**

Energy above the relaxed shape: 1.143 eV

20
positions, forces
C 0.140 1.228 2.199 2.083 2.583 0.366
S -0.724 -0.268 1.951 0.294 -1.225 -0.087
C 0.606 -1.208 1.157 -0.036 -0.974 2.148
C 0.108 -2.456 0.425 -0.394 0.208 -1.014
C 0.612 -1.239 -0.330 4.476 -2.029 1.001
N -0.199 -0.493 -1.069 -2.760 4.196 -3.117
C 0.073 0.921 -1.414 1.016 -4.930 3.127
C -0.998 1.493 -2.159 -1.594 3.875 -1.345
O 1.091 1.415 -0.974 -0.494 0.406 -0.848
H -0.531 2.035 2.620 0.530 -1.026 -0.576
H 1.013 1.149 2.928 -1.197 -0.212 -0.648
H 0.637 1.616 1.252 -0.935 -0.461 0.995
H 1.551 -1.412 1.777 -1.451 0.783 -1.134
H 0.706 -3.382 0.375 -0.370 0.772 0.257
H -0.983 -2.596 0.297 0.757 0.034 0.437
H 1.647 -1.281 -0.756 -0.838 -0.273 0.498
H -1.104 -0.867 -1.325 0.296 0.289 0.023
H -1.368 2.419 -1.629 0.542 -0.838 -0.202
H -0.585 1.941 -3.082 -0.294 -0.462 0.169
H -1.915 0.957 -2.359 0.372 -0.716 -0.049

**NC(=O)CSCCCO**

Energy above the relaxed shape: 4.719 eV

20
positions, forces
N -0.084 -3.041 -0.427 -18.963 1.197 -2.775
C -0.313 -1.787 -0.866 0.295 -3.869 0.439
O -1.338 -1.255 -1.000 -6.184 1.948 -0.095
C 0.810 -1.108 -1.190 7.954 5.506 -3.044
S 1.643 -0.611 0.439 0.192 0.366 0.343
C 0.310 0.216 1.500 4.389 4.746 -0.690
C 0.165 1.816 1.227 1.725 -2.325 -2.840
C -0.227 2.231 -0.274 -1.988 -3.245 3.357
O -1.641 1.803 -0.353 0.903 -2.012 -1.403
H -1.208 -3.474 -0.123 5.395 1.045 -0.685
H 0.724 -3.145 -0.244 13.076 -3.467 4.076
H 1.635 -1.694 -1.807 -1.522 0.942 1.647
H 0.720 -0.072 -1.826 -0.464 -2.816 1.547
H -0.479 -0.241 1.196 -5.397 -2.782 -1.519
H 0.473 0.051 2.543 0.542 -0.410 0.442
H 1.097 2.278 1.435 1.226 0.231 0.282
H -0.514 2.307 1.832 -1.736 0.380 1.352
H -0.294 3.273 -0.190 0.365 1.447 -0.909
H 0.409 1.737 -1.011 -0.080 0.679 -0.061
H -1.677 0.807 -0.603 0.274 2.437 0.534

**O=C(/C=C\c1ccc([N+](=O)[O-])cc1)CC1CC1**

Energy above the relaxed shape: 1.448 eV

30
positions, forces
O -3.147 0.818 -0.888 -0.009 0.038 -0.005
C -2.470 -0.112 -0.508 0.003 -0.047 0.015
C -2.685 -0.682 0.860 -0.038 0.011 -0.031
C -1.775 -0.779 1.837 0.025 -0.101 0.137
C -0.391 -0.288 1.798 -0.895 -0.513 0.134
C -0.036 0.872 1.102 -4.645 -2.605 0.758
C 1.222 1.132 1.185 3.560 10.065 -5.942
C 2.236 0.584 1.769 2.376 -3.623 2.925
N 3.629 1.045 1.752 -0.129 0.439 -0.319
O 4.446 0.397 2.390 -0.191 -0.026 -0.030
O 3.885 2.047 1.101 -0.050 -0.051 0.020
C 1.918 -0.559 2.489 0.511 -0.564 0.499
C 0.598 -0.983 2.504 0.034 -0.029 0.023
C -1.480 -0.820 -1.406 0.030 -0.002 -0.005
C -1.130 -0.047 -2.643 0.022 0.013 0.005
C 0.074 -0.458 -3.440 -0.014 0.028 0.013
C 0.097 0.821 -2.643 -0.010 -0.042 -0.005
H -3.698 -1.015 1.052 0.013 0.009 -0.004
H -2.079 -1.246 2.768 -0.017 -0.001 -0.018
H -0.796 1.450 0.593 0.357 0.144 -0.023
H 1.568 2.208 0.553 -0.882 -3.032 1.786
H 2.693 -1.088 3.019 -0.039 -0.122 0.082
H 0.329 -1.868 3.063 -0.002 0.005 -0.009
H -0.585 -1.074 -0.832 -0.015 -0.002 -0.010
H -1.949 -1.779 -1.659 -0.002 0.000 0.004
H -1.977 0.330 -3.197 -0.004 -0.005 -0.006
H 0.659 -1.286 -3.069 0.007 -0.007 0.004
H 0.021 -0.383 -4.514 0.001 -0.003 -0.006
H 0.699 0.831 -1.746 0.007 0.014 0.008
H 0.061 1.755 -3.180 -0.005 0.008 0.000